# Conformers, calculated (gas phase, atoms numbered as in the SMILES, hydrogens last, machine-learned potential, ±0.1 kcal/mol)

## C[C@H]1[C@H](/N=N/c2ncnnc2B(O)O)C[C@H]1S(N)(=O)=O

conformer: shape | ΔE (kcal/mol)
- 1: C2-C3-N4-N5 122°; N4-N5-C6-N7 -121°; N10-C11-B12-O13 7°; C11-B12-O13-H27 -1°; C11-B12-O14-H28 176°; hydrogen bond O13-H···N10 2.17 Å | 0.00
- 2: C2-C3-N4-N5 123°; N4-N5-C6-N7 118°; N10-C11-B12-O13 -5°; C11-B12-O13-H27 1°; C11-B12-O14-H28 -176°; hydrogen bond O13-H···N10 2.19 Å | 0.60
- 3: C2-C3-N4-N5 -125°; N4-N5-C6-N7 99°; N10-C11-B12-O13 -1°; C11-B12-O13-H27 0°; C11-B12-O14-H28 -178°; hydrogen bond O13-H···N10 2.20 Å | 1.32
- 4: C2-C3-N4-N5 22°; N4-N5-C6-N7 -107°; N10-C11-B12-O13 -175°; C11-B12-O13-H27 176°; C11-B12-O14-H28 0°; hydrogen bond O14-H···N10 2.19 Å | 1.35
- 5: C2-C3-N4-N5 131°; N4-N5-C6-N7 -152°; N10-C11-B12-O13 -112°; C11-B12-O13-H27 175°; C11-B12-O14-H28 -173° | 7.93

## C[C@H]1[C@H](/N=N/c2ncnnc2B(O)O)C[C@@H]1S(N)(=O)=O

- 1: C2-C3-N4-N5 111°; N4-N5-C6-N7 -39°; N10-C11-B12-O13 -175°; C11-B12-O13-H27 2°; C11-B12-O14-H28 -1°; hydrogen bond O13-H···N5 2.05 Å; hydrogen bond O14-H···N10 2.25 Å | 0.00
- 2: C2-C3-N4-N5 11°; N4-N5-C6-N7 34°; N10-C11-B12-O13 174°; C11-B12-O13-H27 -1°; C11-B12-O14-H28 1°; hydrogen bond O13-H···N5 2.01 Å; hydrogen bond O14-H···N10 2.26 Å | 1.74
- 3: C2-C3-N4-N5 129°; N4-N5-C6-N7 120°; N10-C11-B12-O13 -6°; C11-B12-O13-H27 1°; C11-B12-O14-H28 -177°; hydrogen bond O13-H···N10 2.19 Å | 1.83
- 4: C2-C3-N4-N5 -126°; N4-N5-C6-N7 35°; N10-C11-B12-O13 54°; C11-B12-O13-H27 -177°; C11-B12-O14-H28 2°; hydrogen bond O14-H···O19 1.81 Å | 2.31

## C[C@H]1[C@H](/N=N\c2ncnnc2B(O)O)C[C@H]1S(N)(=O)=O

- 1: C2-C3-N4-N5 156°; N4-N5-C6-N7 81°; N10-C11-B12-O13 7°; C11-B12-O13-H27 -1°; C11-B12-O14-H28 179°; hydrogen bond O13-H···N10 2.24 Å | 0.00
- 2: C2-C3-N4-N5 153°; N4-N5-C6-N7 56°; N10-C11-B12-O13 -8°; C11-B12-O13-H27 1°; C11-B12-O14-H28 -2°; hydrogen bond O13-H···N10 2.27 Å; hydrogen bond O14-H···N5 2.08 Å | 1.14
- 3: C2-C3-N4-N5 -157°; N4-N5-C6-N7 -59°; N10-C11-B12-O13 -174°; C11-B12-O13-H27 4°; C11-B12-O14-H28 -2°; hydrogen bond O13-H···N5 2.09 Å; hydrogen bond O14-H···N10 2.27 Å | 1.68
- 4: C2-C3-N4-N5 109°; N4-N5-C6-N7 -55°; N10-C11-B12-O13 -171°; C11-B12-O13-H27 2°; C11-B12-O14-H28 -2°; hydrogen bond O13-H···N5 2.08 Å; hydrogen bond O14-H···N10 2.27 Å | 1.86
- 5: C2-C3-N4-N5 129°; N4-N5-C6-N7 -92°; N10-C11-B12-O13 171°; C11-B12-O13-H27 180°; C11-B12-O14-H28 1°; hydrogen bond O14-H···N10 2.24 Å | 2.64

## C[S@](=O)/N=C/C=C/c1ccncc1

- 1: C1-S2-N4-C5 121°; N4-C5-C6-C7 178°; C6-C7-C8-C9 179° | 0.00
- 2: C1-S2-N4-C5 122°; N4-C5-C6-C7 -4°; C6-C7-C8-C9 -5° | 2.52
- 3: C1-S2-N4-C5 -128°; N4-C5-C6-C7 -179°; C6-C7-C8-C9 3° | 5.72

## C[S@](=O)/N=C\C=C\c1ccncc1

- 1: C1-S2-N4-C5 130°; N4-C5-C6-C7 180°; C6-C7-C8-C9 -1° | 0.00
- 2: C1-S2-N4-C5 128°; N4-C5-C6-C7 -178°; C6-C7-C8-C9 2° | 0.03
- 3: C1-S2-N4-C5 -111°; N4-C5-C6-C7 176°; C6-C7-C8-C9 -1° | 5.05

## CC(C)[C@H]1CC[C@H]2CCNCC[C@H]2N1

- 1: C1-C2-C4-C5 58°; C2 on C4 equatorial; C8 on C7 axial; C12 on C13 equatorial | 0.00
- 2: C1-C2-C4-C5 57°; C2 on C4 equatorial; C8 on C7 axial; C12 on C13 equatorial | 0.12
- 3: C1-C2-C4-C5 171°; C2 on C4 equatorial; C8 on C7 axial; C12 on C13 equatorial | 0.27
- 4: C1-C2-C4-C5 70°; C2 on C4 equatorial; C8 on C7 axial; C12 on C13 equatorial | 3.43
- 5: C1-C2-C4-C5 -61°; C2 on C4 equatorial; C8 on C7 axial; C12 on C13 equatorial | 3.56